## Bond strengths (calculated, isolated molecules, 298.15 K, ±0.02 eV)

### C#Cc1cc(NC(C)=O)ccn1

bond,radicals formed,bond dissociation enthalpy (eV)
C-C,[C]#C + CC(=O)Nc1c[c]ncc1,5.780
C-N,C#Cc1c[c]ccn1 + CC([NH])=O,4.797
C-N,C#Cc1cc([NH])ccn1 + acetyl radical (C[C]=O),3.775
C-C,C#Cc1cc(N[C]=O)ccn1 + methyl radical ([CH3]),3.848
C-H,[C]#Cc1cc(NC(C)=O)ccn1 + hydrogen atom ([H]),5.741
C-H,C#Cc1[c]c(NC(C)=O)ccn1 + hydrogen atom ([H]),4.946
N-H,C#Cc1cc([N]C(C)=O)ccn1 + hydrogen atom ([H]),4.390
C-H,C#Cc1cc(NC([CH2])=O)ccn1 + hydrogen atom ([H]),4.251
C-H,C#Cc1cc(NC(C)=O)[c]cn1 + hydrogen atom ([H]),4.951
C-H,C#Cc1cc(NC(C)=O)c[c]n1 + hydrogen atom ([H]),4.671

### C#Cc1cc(O)ccn1

bond,radicals formed,bond dissociation enthalpy (eV)
C-C,[C]#C + Oc1c[c]ncc1,5.766
C-O,C#Cc1c[c]ccn1 + hydroxyl radical ([OH]),4.887
C-H,[C]#Cc1cc(O)ccn1 + hydrogen atom ([H]),5.755
C-H,C#Cc1[c]c(O)ccn1 + hydrogen atom ([H]),4.964
O-H,C#Cc1cc([O])ccn1 + hydrogen atom ([H]),4.118
C-H,C#Cc1cc(O)[c]cn1 + hydrogen atom ([H]),4.961
C-H,C#Cc1cc(O)c[c]n1 + hydrogen atom ([H]),4.663

### C#Cc1cc(OC)ccn1

bond,radicals formed,bond dissociation enthalpy (eV)
C-C,[C]#C + COc1c[c]ncc1,5.758
C-O,C#Cc1c[c]ccn1 + methoxy radical (C[O]),4.484
C-O,C#Cc1cc([O])ccn1 + methyl radical ([CH3]),3.155
C-H,[C]#Cc1cc(OC)ccn1 + hydrogen atom ([H]),5.743
C-H,C#Cc1[c]c(OC)ccn1 + hydrogen atom ([H]),4.936
C-H,C#Cc1cc(O[CH2])ccn1 + hydrogen atom ([H]),4.279
C-H,C#Cc1cc(OC)[c]cn1 + hydrogen atom ([H]),4.934
C-H,C#Cc1cc(OC)c[c]n1 + hydrogen atom ([H]),4.651

### C#Cc1cc([N+](=O)[O-])ccn1

bond,radicals formed,bond dissociation enthalpy (eV)
C-C,[C]#C + O=[N+]([O-])c1c[c]ncc1,5.786
C-H,[C]#Cc1cc([N+](=O)[O-])ccn1 + hydrogen atom ([H]),5.814
C-H,C#Cc1[c]c([N+](=O)[O-])ccn1 + hydrogen atom ([H]),5.071
C-H,C#Cc1cc([N+](=O)[O-])[c]cn1 + hydrogen atom ([H]),5.062
C-H,C#Cc1cc([N+](=O)[O-])c[c]n1 + hydrogen atom ([H]),4.703
C-N,C#Cc1c[c]ccn1 + O=[N+][O-],3.039

### C#Cc1ccnc(C#C)c1

bond,radicals formed,bond dissociation enthalpy (eV)
C-C,[C]#C + C#Cc1c[c]ccn1,6.007
C-C,C#Cc1c[c]ncc1 + [C]#C,5.773
C-H,[C]#Cc1ccnc(C#C)c1 + hydrogen atom ([H]),5.807
C-H,C#Cc1[c]cnc(C#C)c1 + hydrogen atom ([H]),4.984
C-H,C#Cc1c[c]nc(C#C)c1 + hydrogen atom ([H]),4.670
C-H,[C]#Cc1cc(C#C)ccn1 + hydrogen atom ([H]),5.796
C-H,C#Cc1[c]c(C#C)ncc1 + hydrogen atom ([H]),4.994

### C#Cc1ccnc(C(=O)OC)c1

bond,radicals formed,bond dissociation enthalpy (eV)
C-C,[C]#C + COC(=O)c1c[c]ccn1,6.005
C-C,C#Cc1c[c]ncc1 + CO[C]=O,4.344
C-O,C#Cc1ccnc([C]=O)c1 + methoxy radical (C[O]),4.366
C-O,C#Cc1ccnc(C([O])=O)c1 + methyl radical ([CH3]),3.807
C-H,[C]#Cc1ccnc(C(=O)OC)c1 + hydrogen atom ([H]),5.809
C-H,C#Cc1[c]cnc(C(=O)OC)c1 + hydrogen atom ([H]),4.978
C-H,C#Cc1c[c]nc(C(=O)OC)c1 + hydrogen atom ([H]),4.674
C-H,C#Cc1ccnc(C(=O)O[CH2])c1 + hydrogen atom ([H]),4.299
C-H,C#Cc1[c]c(C(=O)OC)ncc1 + hydrogen atom ([H]),5.036

### C#Cc1ccnc(C(C)(C)C)c1

bond,radicals formed,bond dissociation enthalpy (eV)
C-C,[C]#C + CC(C)(C)c1c[c]ccn1,6.000
C-C,C#Cc1c[c]ncc1 + tert-butyl radical (C[C](C)C),4.187
C-C,C#Cc1ccnc([C](C)C)c1 + methyl radical ([CH3]),3.298
C-H,[C]#Cc1ccnc(C(C)(C)C)c1 + hydrogen atom ([H]),5.744
C-H,C#Cc1[c]cnc(C(C)(C)C)c1 + hydrogen atom ([H]),4.979
C-H,C#Cc1c[c]nc(C(C)(C)C)c1 + hydrogen atom ([H]),4.633
C-H,C#Cc1ccnc(C([CH2])(C)C)c1 + hydrogen atom ([H]),4.442
C-H,C#Cc1[c]c(C(C)(C)C)ncc1 + hydrogen atom ([H]),4.900

### C#Cc1ccnc(C(F)(F)F)c1

bond,radicals formed,bond dissociation enthalpy (eV)
C-C,[C]#C + FC(F)(F)c1c[c]ccn1,6.015
C-C,C#Cc1c[c]ncc1 + F[C](F)F,4.515
C-F,C#Cc1ccnc([C](F)F)c1 + fluorine atom ([F]),5.154
C-H,[C]#Cc1ccnc(C(F)(F)F)c1 + hydrogen atom ([H]),5.818
C-H,C#Cc1[c]cnc(C(F)(F)F)c1 + hydrogen atom ([H]),4.994
C-H,C#Cc1c[c]nc(C(F)(F)F)c1 + hydrogen atom ([H]),4.708
C-H,C#Cc1[c]c(C(F)(F)F)ncc1 + hydrogen atom ([H]),5.020